Calculated hydration of the carbonyl group with O by substituent (isolated molecules, 298.15 K, ±2 kJ/mol)

substituent,molecule,product,reaction enthalpy (kJ/mol)
fluoromethyl,NC(=O)CC(=O)CF,NC(=O)CC(O)(O)CF,-45
H,NC(=O)CC=O,NC(=O)CC(O)O,-42
carboxymethyl,NC(=O)CC(=O)CC(=O)O,NC(=O)CC(O)(O)CC(=O)O,-43
2-hydroxyethyl,NC(=O)CC(=O)CCO,NC(=O)CC(O)(O)CCO,-29
chloromethyl,NC(=O)CC(=O)CCl,NC(=O)CC(O)(O)CCl,-48
carbamoyl,NC(=O)CC(=O)C(N)=O,NC(=O)CC(O)(O)C(N)=O,-40